## Conformers, calculated (gas phase, atoms numbered as in the SMILES, hydrogens last, ±0.1 kcal/mol)

### COC(=O)/C=C/C=C\C=C\C(C)=O

conformer  shape                                                                                        energy above the lowest (kcal/mol)
1          C1-O2-C3-O4 0°; O2-C3-C5-C6 -180°; C5-C6-C7-C8 180°; C7-C8-C9-C10 -180°; C9-C10-C11-C12 0°   0.00
2          C1-O2-C3-O4 0°; O2-C3-C5-C6 -180°; C5-C6-C7-C8 180°; C7-C8-C9-C10 180°; C9-C10-C11-C12 179°  0.65
3          C1-O2-C3-O4 0°; O2-C3-C5-C6 0°; C5-C6-C7-C8 180°; C7-C8-C9-C10 180°; C9-C10-C11-C12 0°       0.82
4          C1-O2-C3-O4 0°; O2-C3-C5-C6 1°; C5-C6-C7-C8 180°; C7-C8-C9-C10 -179°; C9-C10-C11-C12 -178°   0.99
5          C1-O2-C3-O4 0°; O2-C3-C5-C6 180°; C5-C6-C7-C8 -40°; C7-C8-C9-C10 174°; C9-C10-C11-C12 0°     3.22

### COC(=O)/C=C/C=C/C=C/C(F)(F)F

conformer  shape                                                                                           energy above the lowest (kcal/mol)
1          C1-O2-C3-O4 0°; O2-C3-C5-C6 -180°; C5-C6-C7-C8 -180°; C7-C8-C9-C10 -180°; C9-C10-C11-F12 -121°  0.00
2          C1-O2-C3-O4 0°; O2-C3-C5-C6 0°; C5-C6-C7-C8 -180°; C7-C8-C9-C10 -180°; C9-C10-C11-F12 -120°     0.69
3          C1-O2-C3-O4 0°; O2-C3-C5-C6 178°; C5-C6-C7-C8 180°; C7-C8-C9-C10 -29°; C9-C10-C11-F12 0°        3.03
4          C1-O2-C3-O4 0°; O2-C3-C5-C6 180°; C5-C6-C7-C8 24°; C7-C8-C9-C10 -179°; C9-C10-C11-F12 121°      3.15
5          C1-O2-C3-O4 0°; O2-C3-C5-C6 1°; C5-C6-C7-C8 -179°; C7-C8-C9-C10 28°; C9-C10-C11-F12 -122°       3.71

### COC(=O)/C=C/C=C/C=C\C(F)(F)F

conformer  shape                                                                                        energy above the lowest (kcal/mol)
1          C1-O2-C3-O4 0°; O2-C3-C5-C6 180°; C5-C6-C7-C8 180°; C7-C8-C9-C10 180°; C9-C10-C11-F12 -120°  0.00
2          C1-O2-C3-O4 0°; O2-C3-C5-C6 0°; C5-C6-C7-C8 180°; C7-C8-C9-C10 180°; C9-C10-C11-F12 122°     0.54
3          C1-O2-C3-O4 0°; O2-C3-C5-C6 -180°; C5-C6-C7-C8 22°; C7-C8-C9-C10 179°; C9-C10-C11-F12 -9°    3.00
4          C1-O2-C3-O4 0°; O2-C3-C5-C6 -179°; C5-C6-C7-C8 -179°; C7-C8-C9-C10 38°; C9-C10-C11-F12 158°  3.65
5          C1-O2-C3-O4 0°; O2-C3-C5-C6 1°; C5-C6-C7-C8 23°; C7-C8-C9-C10 179°; C9-C10-C11-F12 -6°       3.79

### COC(=O)/C=C/C=C\C=C/C(F)(F)F

conformer  shape                                                                                          energy above the lowest (kcal/mol)
1          C1-O2-C3-O4 0°; O2-C3-C5-C6 180°; C5-C6-C7-C8 180°; C7-C8-C9-C10 180°; C9-C10-C11-F12 122°     0.00
2          C1-O2-C3-O4 0°; O2-C3-C5-C6 0°; C5-C6-C7-C8 -180°; C7-C8-C9-C10 180°; C9-C10-C11-F12 0°        0.79
3          C1-O2-C3-O4 0°; O2-C3-C5-C6 -180°; C5-C6-C7-C8 40°; C7-C8-C9-C10 -171°; C9-C10-C11-F12 53°     2.54
4          C1-O2-C3-O4 0°; O2-C3-C5-C6 -1°; C5-C6-C7-C8 -42°; C7-C8-C9-C10 173°; C9-C10-C11-F12 -176°     3.23
5          C1-O2-C3-O4 -1°; O2-C3-C5-C6 -179°; C5-C6-C7-C8 -176°; C7-C8-C9-C10 61°; C9-C10-C11-F12 -105°  3.89